Calculated electron affinities of radicals (gas phase, 298.15 K, ±3 kJ/mol):

radical: anion; electron affinity (kJ/mol)
- CC(=O)[CH]N(Cc1ccccc1)C(=O)O: CC(=O)[CH-]N(Cc1ccccc1)C(=O)O; 199
- [CH2]C(=O)CN(Cc1ccccc1)C(=O)O: [CH2-]C(=O)CN(Cc1ccccc1)C(=O)O; 227
- CC(=O)CN(Cc1ccccc1)C([O])=O: CC(=O)CN(Cc1ccccc1)C(=O)[O-]; 368